Bond dissociation enthalpies (computed, isolated molecules, 298.15 K, some bonds left out, machine-learned potential, ±1.8 kJ/mol)

CC#CCCO

bond: radicals formed | bond dissociation enthalpy (kJ/mol)
C-C: [C]#CC + [CH2]CO | 526
C-C: methyl radical, [CH3] + [C]#CCCO | 524
O-H: CC#CCC[O] + hydrogen atom, [H] | 443
C-O: [CH2]CC#CC + hydroxyl radical, [OH] | 402
C-H: CC#CC[CH]O + hydrogen atom, [H] | 400
C-H: [CH2]C#CCCO + hydrogen atom, [H] | 381
C-H: CC#C[CH]CO + hydrogen atom, [H] | 378
C-C: [CH2]C#CC + [CH2]O | 320

C#CC1CCCC(O)N1

C-H: [C]#CC1CCCC(O)N1 + hydrogen atom, [H] | 554
C-C: [C]#C + OC1CCC[CH]N1 | 489
O-H: C#CC1CCCC([O])N1 + hydrogen atom, [H] | 445
C-H: C#CC1[CH]CCC(O)N1 + hydrogen atom, [H] | 424
C-H: C#CC1CC[CH]C(O)N1 + hydrogen atom, [H] | 421
C-H: C#CC1C[CH]CC(O)N1 + hydrogen atom, [H] | 416
N-H: C#CC1CCCC(O)[N]1 + hydrogen atom, [H] | 406
C-H: C#CC1CCC[C](O)N1 + hydrogen atom, [H] | 395
C-O: C#CC1CCC[CH]N1 + hydroxyl radical, [OH] | 393
C-H: C#C[C]1CCCC(O)N1 + hydrogen atom, [H] | 340

CSCC#N

C-C: [CH2]SC + [C]#N | 464
C-H: [CH2]SCC#N + hydrogen atom, [H] | 399
C-H: CS[CH]C#N + hydrogen atom, [H] | 352
C-S: methyl radical, [CH3] + N#CC[S] | 319
C-S: C[S] + [CH2]C#N | 269

C=Cc1coc(C)n1

C-C: vinyl radical, [CH]=C + Cc1n[c]co1 | 520
C-H: C=Cc1[c]oc(C)n1 + hydrogen atom, [H] | 507
C-C: C=Cc1co[c]n1 + methyl radical, [CH3] | 475
C-H: [CH]=Cc1coc(C)n1 + hydrogen atom, [H] | 472
C-H: C=[C]c1coc(C)n1 + hydrogen atom, [H] | 448
C-H: [CH2]c1nc(C=C)co1 + hydrogen atom, [H] | 379

FCC1CS1

C-H: FCC1[CH]S1 + hydrogen atom, [H] | 426
C-H: FC[C]1CS1 + hydrogen atom, [H] | 424
C-C: [CH2]F + [CH]1CS1 | 394

OC1CC1OC(F)(F)F

C-F: OC1CC1O[C](F)F + fluorine atom, [F] | 537
C-H: OC1[CH]C1OC(F)(F)F + hydrogen atom, [H] | 461
C-H: OC1C[C]1OC(F)(F)F + hydrogen atom, [H] | 449
C-O: OC1[CH]C1 + [O]C(F)(F)F | 445
C-H: O[C]1CC1OC(F)(F)F + hydrogen atom, [H] | 432
C-O: hydroxyl radical, [OH] + FC(F)(F)OC1[CH]C1 | 430
O-H: [O]C1CC1OC(F)(F)F + hydrogen atom, [H] | 401